Relaxed molecules: calculated positions (Å); atoms in the order of the SMILES, hydrogens last

atom,x (Å),y (Å),z (Å)
C1,-1.701,-1.251,0.071
C2,-1.572,0.274,0.031
C3,-1.523,0.855,1.448
C4,-2.801,0.840,-0.685
C5,-0.353,0.733,-0.756
N6,0.866,0.376,-0.703
C7,1.374,-0.636,0.218
C8,2.844,-0.354,0.512
C9,3.764,-0.422,-0.696
O10,4.837,-0.963,-0.664
O11,3.317,0.186,-1.801
H12,-2.678,-1.515,0.478
H13,-1.630,-1.675,-0.931
H14,-0.947,-1.721,0.695
H15,-0.664,0.493,2.011
H16,-1.475,1.943,1.420
H17,-2.425,0.569,1.989
H18,-3.707,0.572,-0.143
H19,-2.753,1.928,-0.747
H20,-2.880,0.445,-1.698
H21,-0.559,1.512,-1.492
H22,0.823,-0.668,1.156
H23,1.274,-1.613,-0.260
H24,3.227,-1.061,1.243
H25,2.934,0.650,0.936
H26,2.405,0.507,-1.631

Bonds of each atom but hydrogen, with their lengths:
C1: C2 1.531, H12 1.091, H13 1.090, H14 1.086
C2: C1 1.531, C3 1.532, C4 1.531, C5 1.522
C3: C2 1.532, H15 1.089, H16 1.089, H17 1.090
C4: C2 1.531, H18 1.089, H19 1.091, H20 1.090
C5: C2 1.522, N6 1.271, H21 1.091
N6: C5 1.271, C7 1.460
C7: N6 1.460, C8 1.525, H22 1.088, H23 1.092
C8: C7 1.525, C9 1.520, H24 1.087, H25 1.094
C9: C8 1.520, O10 1.202, O11 1.338
O10: C9 1.202
O11: C9 1.338, H26 0.982

Double bonds: C5=N6, C9=O10

SMILES: CC(C)(C)/C=N\CCC(=O)O

atom,x (Å),y (Å),z (Å)
C1,-4.381,1.970,-0.820
O2,-3.019,2.224,-1.115
C3,-2.109,1.340,-0.647
C4,-0.772,1.630,-0.946
C5,0.233,0.792,-0.517
C6,-0.060,-0.365,0.226
C7,0.966,-1.281,0.699
C8,2.295,-1.174,0.514
C9,3.182,-2.175,1.058
N10,4.464,-2.228,0.986
N11,5.017,-1.125,0.259
O12,5.214,-1.308,-0.924
O13,5.296,-0.138,0.906
C14,-1.395,-0.635,0.516
C15,-2.423,0.202,0.090
H16,-4.939,2.785,-1.267
H17,-4.551,1.957,0.257
H18,-4.706,1.023,-1.253
H19,-0.553,2.520,-1.517
H20,1.257,1.038,-0.760
H21,0.603,-2.136,1.263
H22,2.726,-0.347,-0.036
H23,2.739,-3.000,1.605
H24,-1.642,-1.521,1.087
H25,-3.444,-0.045,0.335

Bonds of each atom but hydrogen, with their lengths:
C1: O2 1.417, H16 1.084, H17 1.090, H18 1.091
O2: C1 1.417, C3 1.352
C3: O2 1.352, C4 1.400, C15 1.392
C4: C3 1.400, C5 1.377, H19 1.080
C5: C4 1.377, C6 1.406, H20 1.081
C6: C5 1.406, C7 1.454, C14 1.393
C7: C6 1.454, C8 1.346, H21 1.087
C8: C7 1.346, C9 1.444, H22 1.083
C9: C8 1.444, N10 1.285, H23 1.084
N10: C9 1.285, N11 1.432
N11: N10 1.432, O12 1.213, O13 1.213
O12: N11 1.213
O13: N11 1.213
C14: C6 1.393, C15 1.392, H24 1.083
C15: C3 1.392, C14 1.392, H25 1.079

Double bonds: C7=C8, C9=N10, N11=O12
Aromatic bonds: C3:C4, C3:C15, C4:C5, C5:C6, C6:C14, C14:C15

SMILES: COc1ccc(/C=C/C=N\[N+](=O)[O-])cc1

atom,x (Å),y (Å),z (Å)
N1,1.349,-3.959,2.951
C2,0.797,-3.128,2.366
C3,0.138,-2.069,1.567
O4,-1.027,-1.632,2.189
C5,-0.203,-2.692,0.208
O6,-1.345,-2.756,-0.162
C7,1.132,-0.905,1.378
C8,0.610,0.131,0.422
C9,-0.362,1.046,0.826
C10,-0.866,1.979,-0.069
C11,-0.401,2.000,-1.379
C12,-0.913,3.036,-2.336
F13,-0.889,2.602,-3.601
F14,-0.173,4.154,-2.295
F15,-2.171,3.393,-2.058
C16,0.572,1.101,-1.795
C17,1.072,0.170,-0.893
H18,-1.761,-1.918,1.624
H19,0.640,-3.065,-0.390
H20,1.303,-0.479,2.366
H21,2.080,-1.310,1.023
H22,-0.727,1.022,1.842
H23,-1.623,2.683,0.246
H24,0.933,1.123,-2.812
H25,1.835,-0.526,-1.216

Bonds of each atom but hydrogen, with their lengths:
N1: C2 1.156
C2: N1 1.156, C3 1.481
C3: C2 1.481, O4 1.391, C5 1.533, C7 1.542
O4: C3 1.391, H18 0.969
C5: C3 1.533, O6 1.202, H19 1.099
O6: C5 1.202
C7: C3 1.542, C8 1.503, H20 1.089, H21 1.090
C8: C7 1.503, C9 1.395, C17 1.394
C9: C8 1.395, C10 1.388, H22 1.080
C10: C9 1.388, C11 1.390, H23 1.081
C11: C10 1.390, C12 1.500, C16 1.389
C12: C11 1.500, F13 1.338, F14 1.341, F15 1.337
F13: C12 1.338
F14: C12 1.341
F15: C12 1.337
C16: C11 1.389, C17 1.389, H24 1.079
C17: C8 1.394, C16 1.389, H25 1.082

Double bond: C5=O6
Triple bond: N1#C2
Aromatic bonds: C8:C9, C8:C17, C9:C10, C10:C11, C11:C16, C16:C17

SMILES: N#C[C@](O)(C=O)Cc1ccc(C(F)(F)F)cc1

atom,x (Å),y (Å),z (Å)
O1,-1.628,-1.683,0.381
C2,-0.576,-1.248,0.793
C3,0.222,-1.894,1.879
Si4,-0.187,-1.161,3.567
N5,-0.025,-0.016,0.354
C6,-0.121,0.214,-0.897
C7,0.343,1.458,-1.502
C8,-0.435,1.983,-2.690
C9,0.915,1.393,-2.902
H10,-0.001,-2.959,1.900
H11,1.287,-1.735,1.705
H12,-1.618,-1.354,3.857
H13,0.618,-1.864,4.585
H14,0.137,0.276,3.593
H15,-0.564,-0.530,-1.568
H16,0.763,2.178,-0.817
H17,-1.296,1.414,-3.006
H18,-0.544,3.055,-2.754
H19,0.973,0.419,-3.364
H20,1.739,2.054,-3.116

Bonds of each atom but hydrogen, with their lengths:
O1: C2 1.211
C2: O1 1.211, C3 1.494, N5 1.419
C3: C2 1.494, Si4 1.885, H10 1.088, H11 1.091
Si4: C3 1.885, H12 1.473, H13 1.476, H14 1.473
N5: C2 1.419, C6 1.276
C6: N5 1.276, C7 1.459, H15 1.095
C7: C6 1.459, C8 1.514, C9 1.514, H16 1.079
C8: C7 1.514, C9 1.488, H17 1.079, H18 1.079
C9: C7 1.514, C8 1.488, H19 1.080, H20 1.078

Double bonds: O1=C2, N5=C6

SMILES: O=C(C[SiH3])/N=C/C1CC1